Tautomeric equilibria (calculated, isolated molecules, 298.15 K, from a machine-learned potential, ±2 kJ/mol):

| tautomer A | tautomer B | ΔH (A to B) (kJ/mol) | ΔG (A to B) (kJ/mol) |
| --- | --- | --- | --- |
| CS(=O)(=O)CC=CC(O)=C[N+](=O)[O-] | CS(=O)(=O)CC=CC(=O)C[N+](=O)[O-] | 8.4 | 3.6 |
| CS(=O)(=O)CC=CC(=O)C=[N+]([O-])O | CS(=O)(=O)CC=CC(=O)C[N+](=O)[O-] | -34.7 | -35.8 |
| CS(=O)(=O)CC=CC(O)=C=[N+]([O-])O | CS(=O)(=O)CC=CC(=O)C[N+](=O)[O-] | -192.2 | -189.8 |
| CS(=O)(=O)CC=CC(O)=Cc1ccccc1 | CS(=O)(=O)CC=CC(=O)Cc1ccccc1 | -30.4 | -29.4 |
| CSCC(=O)CC=CC#N | CSCC(=O)C=CCC#N | 1.5 | 1.7 |
| CSC=C(O)C=CCC#N | CSCC(=O)C=CCC#N | -16.9 | -17.4 |
| CSCC(O)=CC=CC#N | CSCC(=O)C=CCC#N | -5.5 | -7.7 |
| CSC=C(O)CC=CC#N | CSCC(=O)C=CCC#N | -24.4 | -25.5 |
| CSCC(=O)C=CC=C(O)O | CSCC(=O)C=CCC(=O)O | -71.7 | -66.3 |
| CSC=C(O)C=CCC(=O)O | CSCC(=O)C=CCC(=O)O | -19.4 | -14.5 |
| CSCC(=O)CC=CC(=O)O | CSCC(=O)C=CCC(=O)O | -0.2 | 4.9 |
| CSC=C(O)CC=CC(=O)O | CSCC(=O)C=CCC(=O)O | -25.0 | -20.5 |